# Tautomeric equilibria (calculated, gas phase, 298.15 K, from a machine-learned potential, ±0.5 kcal/mol)

tautomer A,tautomer B,ΔH (A to B) (kcal/mol),ΔG (A to B) (kcal/mol)
N#CC=C(O)CC(=O)C(N)O,N#CCC(=O)CC(O)C(N)=O,-19.5,-20.2
N#CC=C(O)C=C(O)C(N)O,N#CCC(=O)CC(O)C(N)=O,-24.7,-25.0
N#CCC(O)=CC(=O)C(N)O,N#CCC(=O)CC(O)C(N)=O,-14.6,-14.8
N#CC=C(O)CC(O)=C(N)O,N#CCC(=O)CC(O)C(N)=O,-28.6,-28.6
C=C(O)C(=NO)c1cc[nH]n1,CC(=O)C(=NO)c1cc[nH]n1,-11.2,-12.0
CC(=O)C(N=O)c1cc[nH]n1,CC(=O)C(=NO)c1cc[nH]n1,-22.0,-20.7
CC(O)=C(N=O)c1ccn[nH]1,CC(=O)C(=NO)c1cc[nH]n1,-17.9,-18.1
c1ccc(-c2ccc3[nH]cnc3c2)cc1,c1ccc(-c2ccc3nc[nH]c3c2)cc1,-0.1,-0.1
COC1=C(O)OCC1c1ccc(OC)cc1,COc1ccc(C2COC(=O)C2OC)cc1,-25.6,-25.1
COC(=O)c1cc(Br)[nH]n1,COC(=O)c1cc(Br)n[nH]1,-3.2,-3.2
COC(=O)C1C=C(Br)N=N1,COC(=O)c1cc(Br)n[nH]1,-32.7,-32.4
COC(O)=C1C=C(Br)N=N1,COC(=O)c1cc(Br)n[nH]1,-30.9,-31.2
C=CCOC=CC=C(O)O,C=CCOC=CCC(=O)O,-18.2,-18.6